# Bonds broken and formed, computed (isolated molecules, 298.15 K, bond dissociation enthalpies in kcal/mol, from a machine-learned potential, ±0.5 kcal/mol)

CC(C)(C)C(Br)CO + chlorine, ClCl -> CC(C)(C)C(Br)C(O)Cl + hydrogen chloride, Cl: ΔH -31.5 kcal/mol
  broken: C-H in CC(C)(C)C(Br)CO 91.5, Cl-Cl in chlorine, ClCl 57.8
  formed: C-Cl in CC(C)(C)C(Br)C(O)Cl 77.8, H-Cl in hydrogen chloride, Cl 103.0

C#CCOCC(=O)O + methane, C -> propionic acid, CCC(=O)O + hydroxymethylacetylene, C#CCO: ΔH -7.5 kcal/mol
  broken: C-O in C#CCOCC(=O)O 80.8, C-H in methane, C 104.7
  formed: C-C in propionic acid, CCC(=O)O 86.7, O-H in hydroxymethylacetylene, C#CCO 106.3